# Computed bond lengths and angles (isolated molecules, atoms numbered as in the SMILES, hydrogens last)

## CS[C@@]12CCO[C@@H]1[C@@H](C[C@H]1C[C@@H](/C=N/O)[C@@H]3CCCC[C@@H]3S1)CO2

bond     length (Å)
C1-S2    1.801
S2-C3    1.813
C3-C4    1.523
C4-C5    1.523
C5-O6    1.426
O6-C7    1.418
C7-C8    1.540
C8-C9    1.524
C9-C10   1.530
C10-C11  1.522
C11-C12  1.535
C12-C13  1.494
C13=N14  1.272
N14-O15  1.406
C12-C16  1.541
C16-C17  1.552
C17-C18  1.530
C18-C19  1.522
C19-C20  1.538
C20-C21  1.535
C21-S22  1.812
C8-C23   1.525
C23-O24  1.426
C7-C3    1.547
S22-C10  1.814
O24-C3   1.415
C21-C16  1.532

angle      value (degrees)
C1-S2-C3   98.8
S2-C3-C4   116.1
S2-C3-C7   109.4
S2-C3-O24  112.0
C4-C3-C7   104.1
C4-C3-O24  108.6
C7-C3-O24  105.8
C3-C4-C5   101.0
C4-C5-O6   104.3
C5-O6-C7   107.3
O6-C7-C8   113.9
O6-C7-C3   106.6
C8-C7-C3   104.4
C7-C8-C9   111.5

## CS[C@@]12CCO[C@@H]1[C@@H](C[C@H]1C[C@@H](/C=N/O)[C@H]3CCCC[C@@H]3S1)CO2

bond     length (Å)
C1-S2    1.801
S2-C3    1.820
C3-C4    1.527
C4-C5    1.523
C5-O6    1.426
O6-C7    1.423
C7-C8    1.529
C8-C9    1.531
C9-C10   1.532
C10-C11  1.531
C11-C12  1.541
C12-C13  1.501
C13=N14  1.272
N14-O15  1.412
C12-C16  1.534
C16-C17  1.531
C17-C18  1.523
C18-C19  1.524
C19-C20  1.524
C20-C21  1.527
C21-S22  1.815
C8-C23   1.529
C23-O24  1.424
C7-C3    1.550
S22-C10  1.814
O24-C3   1.412
C21-C16  1.529

angle      value (degrees)
C1-S2-C3   99.0
S2-C3-C4   114.2
S2-C3-C7   107.7
S2-C3-O24  112.0
C4-C3-C7   104.6
C4-C3-O24  111.5
C7-C3-O24  106.2
C3-C4-C5   101.6
C4-C5-O6   104.4
C5-O6-C7   105.8
O6-C7-C8   112.8
O6-C7-C3   105.8
C8-C7-C3   104.7
C7-C8-C9   117.0

## C#CC[C@@H]1N[C@@H]1CN

bond   length (Å)
C1#C2  1.205
C2-C3  1.463
C3-C4  1.511
C4-N5  1.469
N5-C6  1.478
C6-C7  1.499
C7-N8  1.462
C6-C4  1.477

angle     value (degrees)
C1-C2-C3  178.4
C2-C3-C4  111.8
C3-C4-N5  116.0
C3-C4-C6  123.2
N5-C4-C6  60.2
C4-N5-C6  60.1
N5-C6-C7  115.7
N5-C6-C4  59.6
C7-C6-C4  124.1
C6-C7-N8  108.4

## C#CC[C@@H]1N[C@H]1CN

bond   length (Å)
C1#C2  1.205
C2-C3  1.463
C3-C4  1.508
C4-N5  1.470
N5-C6  1.469
C6-C7  1.509
C7-N8  1.461
C6-C4  1.472

angle     value (degrees)
C1-C2-C3  178.4
C2-C3-C4  111.8
C3-C4-N5  115.4
C3-C4-C6  120.7
N5-C4-C6  59.9
C4-N5-C6  60.1
N5-C6-C7  119.3
N5-C6-C4  60.0
C7-C6-C4  121.8
C6-C7-N8  111.4

## C[P@@](CF)[C@@H](NO)n1nc2c(c1F)SC[C@@H](S(N)(=O)=O)CN2

bond     length (Å)
C1-P2    1.829
P2-C3    1.844
C3-F4    1.395
P2-C5    1.875
C5-N6    1.438
N6-O7    1.424
C5-N8    1.464
N8:N9    1.369
N9:C10   1.327
C10:C11  1.419
C11:C12  1.375
C12-F13  1.317
C11-S14  1.749
S14-C15  1.810
C15-C16  1.535
C16-S17  1.787
S17-N18  1.648
S17=O19  1.429
S17=O20  1.428
C16-C21  1.528
C21-N22  1.458
C12:N8   1.340
N22-C10  1.383

angle       value (degrees)
C1-P2-C3    99.5
C1-P2-C5    98.7
C3-P2-C5    95.8
P2-C3-F4    114.1
P2-C5-N6    109.8
P2-C5-N8    109.5
N6-C5-N8    113.4
C5-N6-O7    111.2
C5-N8-N9    120.2
C5-N8-C12   129.6
N9-N8-C12   110.1
N8-N9-C10   105.1
N9-C10-C11  112.4
N9-C10-N22  121.0

## C[P@@](CF)[C@@H](NO)n1nc2c(c1F)SC[C@H](S(N)(=O)=O)CN2

bond     length (Å)
C1-P2    1.838
P2-C3    1.852
C3-F4    1.385
P2-C5    1.875
C5-N6    1.438
N6-O7    1.436
C5-N8    1.449
N8:N9    1.364
N9:C10   1.325
C10:C11  1.418
C11:C12  1.374
C12-F13  1.320
C11-S14  1.737
S14-C15  1.807
C15-C16  1.525
C16-S17  1.792
S17-N18  1.646
S17=O19  1.429
S17=O20  1.430
C16-C21  1.532
C21-N22  1.464
C12:N8   1.340
N22-C10  1.389

angle       value (degrees)
C1-P2-C3    96.2
C1-P2-C5    97.3
C3-P2-C5    97.3
P2-C3-F4    111.3
P2-C5-N6    106.8
P2-C5-N8    110.6
N6-C5-N8    113.0
C5-N6-O7    107.9
C5-N8-N9    119.6
C5-N8-C12   129.3
N9-N8-C12   110.7
N8-N9-C10   104.7
N9-C10-C11  112.6
N9-C10-N22  121.7